# Computed enthalpies of homolysis (isolated molecules, 298.15 K, from a machine-learned potential, ±1.9 kJ/mol)

## CC1(F)CCCC1

bond: radicals formed; enthalpy of homolysis (kJ/mol)
C-C: [CH3] + F[C]1CCCC1; 384
C-H: CC1(F)C[CH]CC1 + [H]; 404
C-H: CC1(F)[CH]CCC1 + [H]; 408
C-H: [CH2]C1(F)CCCC1 + [H]; 430
C-F: C[C]1CCCC1 + [F]; 480

## CC1(F)CCCCN1

C-C: [CH3] + F[C]1CCCCN1; 382
C-H: CC1(F)CCC[CH]N1 + [H]; 392
C-H: CC1(F)C[CH]CCN1 + [H]; 417
N-H: CC1(F)CCCC[N]1 + [H]; 419
C-H: CC1(F)CC[CH]CN1 + [H]; 420
C-H: CC1(F)[CH]CCCN1 + [H]; 421
C-H: [CH2]C1(F)CCCCN1 + [H]; 433
C-F: C[C]1CCCCN1 + [F]; 486